Calculated enthalpies of homolysis (isolated molecules, 298.15 K, machine-learned potential, ±0.5 kcal/mol)

C#CCC1C(=O)OCC1Br

| bond | radicals formed | enthalpy of homolysis (kcal/mol) |
| --- | --- | --- |
| C-H | [C]#CCC1C(=O)OCC1Br + [H] (hydrogen atom) | 133.5 |
| C-C | [C]#C + [CH2]C1C(=O)OCC1Br | 125.7 |
| C-H | C#CCC1[C](Br)COC1=O + [H] (hydrogen atom) | 97.8 |
| C-H | C#CCC1C(=O)O[CH]C1Br + [H] (hydrogen atom) | 94.6 |
| C-H | C#CC[C]1C(=O)OCC1Br + [H] (hydrogen atom) | 91.1 |
| C-H | C#C[CH]C1C(=O)OCC1Br + [H] (hydrogen atom) | 90.5 |
| C-C | C#C[CH2] + O=C1[CH]C(Br)CO1 | 73.7 |
| C-Br | C#CCC1[CH]COC1=O + [Br] (bromine atom) | 69.0 |

OCC=NCS

| bond | radicals formed | enthalpy of homolysis (kcal/mol) |
| --- | --- | --- |
| O-H | [O]CC=NCS + [H] (hydrogen atom) | 108.4 |
| C-H | OC[C]=NCS + [H] (hydrogen atom) | 99.4 |
| C-C | [CH2]O + [CH]=NCS | 89.6 |
| S-H | OCC=NC[S] + [H] (hydrogen atom) | 87.4 |
| C-O | [OH] (hydroxyl radical) + [CH2]C=NCS | 84.2 |
| C-H | OCC=N[CH]S + [H] (hydrogen atom) | 83.1 |
| C-H | O[CH]C=NCS + [H] (hydrogen atom) | 78.3 |
| C-N | [N]=CCO + [CH2]S | 71.4 |
| C-S | [CH2]N=CCO + [SH] (sulfanyl radical) | 63.0 |

COc1coc(P(C)C)c1

| bond | radicals formed | enthalpy of homolysis (kcal/mol) |
| --- | --- | --- |
| C-H | COc1[c]c(P(C)C)oc1 + [H] (hydrogen atom) | 120.9 |
| C-H | COc1[c]oc(P(C)C)c1 + [H] (hydrogen atom) | 119.6 |
| C-O | C[O] (methoxy radical) + CP(C)c1c[c]co1 | 104.8 |
| C-H | [CH2]P(C)c1cc(OC)co1 + [H] (hydrogen atom) | 98.6 |
| C-H | [CH2]Oc1coc(P(C)C)c1 + [H] (hydrogen atom) | 98.2 |
| C-P | COc1c[c]oc1 + C[P]C | 94.5 |
| C-P | COc1coc([P]C)c1 + [CH3] (methyl radical) | 69.5 |
| C-O | [CH3] (methyl radical) + CP(C)c1cc([O])co1 | 60.1 |

O=[N+]([O-])C1CN=NN1

| bond | radicals formed | enthalpy of homolysis (kcal/mol) |
| --- | --- | --- |
| N-H | O=[N+]([O-])C1CN=N[N]1 + [H] (hydrogen atom) | 100.7 |
| C-H | O=[N+]([O-])[C]1CN=NN1 + [H] (hydrogen atom) | 88.6 |
| C-H | O=[N+]([O-])C1[CH]N=NN1 + [H] (hydrogen atom) | 86.3 |
| C-N | O=[N+][O-] + [CH]1CN=NN1 | 53.8 |

CN(C)c1cc(Cc2ccccc2)ccn1

| bond | radicals formed | enthalpy of homolysis (kcal/mol) |
| --- | --- | --- |
| C-H | CN(C)c1cc(Cc2ccccc2)[c]cn1 + [H] (hydrogen atom) | 114.5 |
| C-H | CN(C)c1cc(Cc2cc[c]cc2)ccn1 + [H] (hydrogen atom) | 112.8 |
| C-H | CN(C)c1cc(Cc2[c]cccc2)ccn1 + [H] (hydrogen atom) | 112.8 |
| C-H | CN(C)c1cc(Cc2c[c]ccc2)ccn1 + [H] (hydrogen atom) | 112.5 |
| C-H | CN(C)c1[c]c(Cc2ccccc2)ccn1 + [H] (hydrogen atom) | 111.4 |
| C-H | CN(C)c1cc(Cc2ccccc2)c[c]n1 + [H] (hydrogen atom) | 106.6 |
| C-N | C[N]C + [c]1cc(Cc2ccccc2)ccn1 | 96.2 |
| C-C | [CH2]c1ccnc(N(C)C)c1 + [c]1ccccc1 (phenyl radical) | 92.3 |
| C-C | CN(C)c1c[c]ccn1 + [CH2]c1ccccc1 (benzyl radical) | 90.7 |
| C-H | [CH2]N(C)c1cc(Cc2ccccc2)ccn1 + [H] (hydrogen atom) | 90.5 |
| C-H | CN(C)c1cc([CH]c2ccccc2)ccn1 + [H] (hydrogen atom) | 83.9 |
| C-N | [CH3] (methyl radical) + C[N]c1cc(Cc2ccccc2)ccn1 | 74.1 |

CC(=O)NCC(=O)CCO

| bond | radicals formed | enthalpy of homolysis (kcal/mol) |
| --- | --- | --- |
| N-H | CC(=O)[N]CC(=O)CCO + [H] (hydrogen atom) | 109.5 |
| O-H | CC(=O)NCC(=O)CC[O] + [H] (hydrogen atom) | 107.4 |
| C-H | [CH2]C(=O)NCC(=O)CCO + [H] (hydrogen atom) | 99.0 |
| C-N | C[C]=O (acetyl radical) + [NH]CC(=O)CCO | 97.3 |
| C-O | [CH2]CC(=O)CNC(C)=O + [OH] (hydroxyl radical) | 95.8 |
| C-H | CC(=O)NCC(=O)C[CH]O + [H] (hydrogen atom) | 94.2 |
| C-H | CC(=O)NCC(=O)[CH]CO + [H] (hydrogen atom) | 93.7 |
| C-N | CC([NH])=O + [CH2]C(=O)CCO | 90.7 |
| C-C | [CH3] (methyl radical) + O=[C]NCC(=O)CCO | 89.3 |
| C-C | CC(=O)NC[C]=O + [CH2]CO | 88.5 |
| C-C | [CH2]C(=O)CNC(C)=O + [CH2]O | 82.6 |
| C-H | CC(=O)N[CH]C(=O)CCO + [H] (hydrogen atom) | 80.7 |
| C-C | [CH2]NC(C)=O + O=[C]CCO | 79.5 |